Bond lengths and angles (computed, isolated molecules, atoms numbered as in the SMILES, hydrogens last):

CC(=O)c1cc(C(C)=O)[nH]n1

| bond | length (Å) |
| --- | --- |
| C1-C2 | 1.502 |
| C2=O3 | 1.214 |
| C2-C4 | 1.480 |
| C4:C5 | 1.408 |
| C5:C6 | 1.379 |
| C6-C7 | 1.472 |
| C7-C8 | 1.500 |
| C7=O9 | 1.216 |
| C6:N10 | 1.357 |
| N10:N11 | 1.326 |
| N11:C4 | 1.339 |

| angle | value (degrees) |
| --- | --- |
| C1-C2-O3 | 122.9 |
| C1-C2-C4 | 117.6 |
| O3-C2-C4 | 119.5 |
| C2-C4-C5 | 127.1 |
| C2-C4-N11 | 121.5 |
| C5-C4-N11 | 111.5 |
| C4-C5-C6 | 104.4 |
| C5-C6-C7 | 134.0 |
| C5-C6-N10 | 106.2 |
| C7-C6-N10 | 119.8 |
| C6-C7-C8 | 117.4 |
| C6-C7-O9 | 119.4 |
| C8-C7-O9 | 123.2 |
| C6-N10-N11 | 113.4 |

CC(=O)c1cc([C@@H]2CO2)n[nH]1

| bond | length (Å) |
| --- | --- |
| C1-C2 | 1.501 |
| C2=O3 | 1.217 |
| C2-C4 | 1.471 |
| C4:C5 | 1.383 |
| C5:C6 | 1.407 |
| C6-C7 | 1.472 |
| C7-C8 | 1.465 |
| C8-O9 | 1.428 |
| C6:N10 | 1.335 |
| N10:N11 | 1.333 |
| N11:C4 | 1.352 |
| O9-C7 | 1.430 |

| angle | value (degrees) |
| --- | --- |
| C1-C2-O3 | 123.0 |
| C1-C2-C4 | 117.4 |
| O3-C2-C4 | 119.6 |
| C2-C4-C5 | 133.8 |
| C2-C4-N11 | 120.0 |
| C5-C4-N11 | 106.3 |
| C4-C5-C6 | 104.4 |
| C5-C6-C7 | 128.3 |
| C5-C6-N10 | 111.5 |
| C7-C6-N10 | 120.1 |
| C6-C7-C8 | 121.1 |
| C6-C7-O9 | 115.5 |
| C8-C7-O9 | 59.1 |
| C7-C8-O9 | 59.2 |